Bond lengths and angles (calculated, isolated molecules, atoms numbered as in the SMILES, hydrogens last)

N/C=C/CC(F)F

bond: length (Å)
N1-C2: 1.392
C2=C3: 1.337
C3-C4: 1.496
C4-C5: 1.506
C5-F6: 1.361
C5-F7: 1.362

angle: value (degrees)
N1-C2-C3: 125.8
C2-C3-C4: 122.7
C3-C4-C5: 112.1
C4-C5-F6: 110.2
C4-C5-F7: 110.1
F6-C5-F7: 106.7

N/C=C\CC(F)F

bond: length (Å)
N1-C2: 1.387
C2=C3: 1.340
C3-C4: 1.500
C4-C5: 1.506
C5-F6: 1.360
C5-F7: 1.369

angle: value (degrees)
N1-C2-C3: 125.9
C2-C3-C4: 123.9
C3-C4-C5: 113.2
C4-C5-F6: 110.4
C4-C5-F7: 110.1
F6-C5-F7: 106.3

CP(C)c1csnc1NC(=O)N[C@@H]1CCN[C@@H]2CCCC[C@H]2C1

bond: length (Å)
C1-P2: 1.831
P2-C3: 1.838
P2-C4: 1.819
C4:C5: 1.368
C5:S6: 1.699
S6:N7: 1.650
N7:C8: 1.319
C8-N9: 1.375
N9-C10: 1.403
C10=O11: 1.221
C10-N12: 1.344
N12-C13: 1.456
C13-C14: 1.527
C14-C15: 1.521
C15-N16: 1.458
N16-C17: 1.461
C17-C18: 1.530
C18-C19: 1.538
C19-C20: 1.526
C20-C21: 1.538
C21-C22: 1.537
C22-C23: 1.529
C8:C4: 1.441
C23-C13: 1.532
C22-C17: 1.527

angle: value (degrees)
C1-P2-C3: 99.9
C1-P2-C4: 100.7
C3-P2-C4: 99.8
P2-C4-C5: 128.8
P2-C4-C8: 122.7
C5-C4-C8: 108.6
C4-C5-S6: 110.5
C5-S6-N7: 94.9
S6-N7-C8: 109.5
N7-C8-N9: 122.6
N7-C8-C4: 116.5
N9-C8-C4: 120.9
C8-N9-C10: 130.5
N9-C10-O11: 118.7

O=C=C(CC(=O)O)[C@@H]1CO1

bond: length (Å)
O1=C2: 1.162
C2=C3: 1.316
C3-C4: 1.499
C4-C5: 1.511
C5=O6: 1.201
C5-O7: 1.347
C3-C8: 1.482
C8-C9: 1.461
C9-O10: 1.427
O10-C8: 1.438

angle: value (degrees)
O1-C2-C3: 179.4
C2-C3-C4: 121.1
C2-C3-C8: 118.4
C4-C3-C8: 120.4
C3-C4-C5: 112.9
C4-C5-O6: 126.2
C4-C5-O7: 110.7
O6-C5-O7: 123.1
C3-C8-C9: 121.7
C3-C8-O10: 116.3
C9-C8-O10: 59.0
C8-C9-O10: 59.7
C9-O10-C8: 61.3